Calculated positions (Å) and forces (eV/Å, ±0.009), distorted molecules. Atoms in the order of the SMILES, hydrogens last

CO/C=C/C=C\C=C/CC(=O)O

Energy above the relaxed shape: 5.560 eV

atom  x (Å)   y (Å)   z (Å)   Fx (eV/Å)  Fy (eV/Å)  Fz (eV/Å)
C1    -2.651  3.342   1.877   -15.199    3.190      -6.599
O2    -3.471  2.197   2.166   1.878      -0.125     0.369
C3    -2.864  0.952   1.959   4.221      5.793      -4.541
C4    -1.751  0.806   1.053   -4.961     1.688      4.058
C5    -1.364  -0.451  0.799   3.222      -4.879     -0.219
C6    -0.167  -0.871  0.238   -0.582     2.093      -1.455
C7    0.779   0.068   -0.552  -7.407     -1.665     6.119
C8    1.686   -0.399  -1.230  7.359      -1.058     -6.898
C9    2.084   -1.771  -1.609  -0.394     -0.476     8.066
C10   3.435   -1.973  -2.036  -4.522     -9.246     1.696
O11   4.081   -1.175  -2.438  7.004      7.614      -3.550
O12   3.817   -3.388  -2.098  0.516      2.206      -0.290
H13   -3.325  4.295   2.222   2.268      -2.431     -0.391
H14   -1.785  3.284   2.056   11.932     -0.798     3.545
H15   -2.644  3.552   0.573   -0.089     -0.768     3.409
H16   -3.514  0.309   2.309   -2.502     -3.970     1.525
H17   -1.198  1.618   0.736   0.715      1.636      -0.614
H18   -1.906  -1.252  1.310   -0.174     0.193      -0.405
H19   -0.038  -1.921  0.074   0.154      -0.401     0.237
H20   0.511   1.050   -0.468  -0.061     2.521      0.040
H21   2.326   0.269   -1.828  -0.357     0.304      0.464
H22   1.926   -2.354  -0.504  1.115      0.997      -2.373
H23   1.361   -2.331  -1.987  -2.904     -2.255     -2.901
H24   4.698   -3.343  -2.559  -1.234     -0.165     0.708

Bond to hydrogen, length, relaxed length, force on H away from its neighbour:
C1–H13 1.217 1.085 -3.270
C1–H14 0.886 1.091 12.428
C1–H15 1.321 1.091 -3.488
C3–H16 0.979 1.083 4.814
C4–H17 1.032 1.080 1.858
C5–H18 1.094 1.084 -0.244
C6–H19 1.071 1.083 0.376
C7–H20 1.021 1.082 2.443
C8–H21 1.102 1.080 -0.275
C9–H22 1.259 1.091 -2.684
C9–H23 0.990 1.094 4.506
O12–H24 0.995 0.965 -1.428

N#Cc1ccc(CC(=O)O/N=C\CF)cc1

Energy above the relaxed shape: 2.140 eV

atom  x (Å)   y (Å)   z (Å)   Fx (eV/Å)  Fy (eV/Å)  Fz (eV/Å)
N1    -1.146  -2.408  -4.881  -1.675     -2.585     -3.376
C2    -0.747  -1.821  -4.011  2.480      3.636      4.286
C3    -0.214  -0.880  -2.983  -1.243     -0.618     -0.816
C4    -0.922  0.345   -2.817  4.477      -2.787     2.703
C5    -0.393  1.078   -1.723  -5.909     4.730      -2.433
C6    0.599   0.774   -0.921  3.862      -1.434     1.174
C7    1.151   1.662   0.174   -5.128     2.485      -1.448
C8    -0.073  1.964   1.121   5.764      -5.496     -0.626
O9    -0.718  2.883   1.193   -4.077     6.091      -0.334
O10   -0.294  0.991   2.017   -0.751     -1.396     1.456
N11   0.599   -0.096  1.989   -0.535     -1.163     1.099
C12   0.194   -0.968  2.856   -0.631     -0.458     -0.204
C13   -1.087  -0.919  3.744   7.094      2.003      3.020
F14   -1.133  -2.009  4.533   -0.335     -0.673     0.050
C15   1.306   -0.407  -1.209  0.292      -0.262     1.583
C16   0.891   -1.276  -2.153  -2.302     0.881      -2.139
H17   -1.760  0.555   -3.367  -1.714     0.814      -1.141
H18   -1.000  2.096   -1.567  1.526      -2.098     0.017
H19   1.225   2.675   -0.230  1.049      -0.232     -0.078
H20   1.923   1.258   0.696   2.240      -0.835     1.108
H21   0.732   -1.924  2.920   0.146      0.687      -0.137
H22   -0.937  0.005   4.383   -0.404     -1.003     -0.473
H23   -1.838  -0.758  3.169   -5.314     0.403      -3.425
H24   2.077   -0.723  -0.528  0.356      0.117      0.039
H25   1.290   -2.228  -2.362  0.733      -0.808     0.093

Bond to hydrogen, length, relaxed length, force on H away from its neighbour:
C4–H17 1.024 1.080 2.182
C5–H18 1.195 1.082 -2.559
C7–H19 1.093 1.088 -0.115
C7–H20 1.016 1.085 2.604
C12–H21 1.099 1.082 -0.534
C13–H22 1.133 1.090 -1.138
C13–H23 0.959 1.089 6.280
C15–H24 1.076 1.080 0.245
C16–H25 1.053 1.080 0.990

Cc1ccc([C@H]2C[C@@H]2/C=C\[N+](=O)[O-])cc1

Energy above the relaxed shape: 1.015 eV

atom  x (Å)   y (Å)   z (Å)   Fx (eV/Å)  Fy (eV/Å)  Fz (eV/Å)
C1    4.430   0.339   -1.500  -0.018     0.002      -0.034
C2    2.993   0.480   -1.083  -0.015     -0.028     -0.023
C3    2.018   -0.388  -1.577  0.026      0.031      0.024
C4    0.686   -0.256  -1.214  -0.063     -0.017     -0.007
C5    0.281   0.755   -0.339  0.030      0.328      0.240
C6    -1.132  0.925   0.076   -0.748     2.907      2.459
C7    -2.266  0.601   -0.841  -0.056     0.201      0.156
C8    -1.993  -0.312  0.332   -0.010     0.181      0.162
C9    -2.908  -0.251  1.468   -0.049     0.017      -0.004
C10   -3.294  -1.188  2.337   -0.015     -0.013     0.007
N11   -2.867  -2.572  2.322   -0.025     0.017      0.025
O12   -2.114  -2.969  1.443   0.032      -0.021     -0.034
O13   -3.311  -3.271  3.225   -0.002     -0.004     0.009
C14   1.253   1.622   0.157   0.042      -0.006     0.000
C15   2.588   1.485   -0.210  0.010      -0.002     -0.010
H16   4.742   -0.704  -1.486  0.001      -0.007     0.003
H17   5.086   0.900   -0.839  0.016      0.012      0.021
H18   4.579   0.713   -2.514  -0.006     -0.005     0.013
H19   2.307   -1.184  -2.251  -0.004     -0.002     0.000
H20   -0.039  -0.954  -1.613  -0.010     -0.015     -0.013
H21   -1.350  1.994   0.964   0.750      -3.498     -2.911
H22   -2.024  0.214   -1.819  0.040      0.020      -0.052
H23   -3.148  1.223   -0.795  0.013      -0.035     -0.014
H24   -1.528  -1.258  0.122   0.048      -0.014     0.023
H25   -3.350  0.725   1.651   0.028      -0.023     -0.015
H26   -3.975  -1.002  3.150   0.010      -0.001     -0.008
H27   0.964   2.410   0.841   -0.019     -0.028     -0.021
H28   3.323   2.169   0.193   -0.003     0.003      0.004

Bond to hydrogen, length, relaxed length, force on H away from its neighbour:
C1–H16 1.089 1.089 0.007
C1–H17 1.087 1.087 0.029
C1–H18 1.091 1.091 -0.015
C3–H19 1.082 1.082 0.000
C4–H20 1.083 1.083 0.021
C6–H21 1.407 1.082 -4.612
C7–H22 1.079 1.079 0.049
C7–H23 1.080 1.080 -0.031
C8–H24 1.075 1.075 0.029
C9–H25 1.087 1.087 -0.035
C10–H26 1.077 1.077 -0.013
C14–H27 1.083 1.083 -0.029
C15–H28 1.082 1.082 0.001

C=C/C=C(\C(=O)[SiH3])C(C)C

Energy above the relaxed shape: 0.272 eV

atom  x (Å)   y (Å)   z (Å)   Fx (eV/Å)  Fy (eV/Å)  Fz (eV/Å)
C1    -1.529  1.138   -2.863  0.751      -0.493     -2.677
C2    -1.422  0.869   -1.583  0.856      -0.604     1.430
C3    -0.374  -0.022  -1.033  -0.604     0.683      -2.997
C4    -0.104  -0.306  0.214   0.583      -0.944     2.651
C5    -0.848  0.322   1.341   -0.418     0.403      0.960
O6    -1.052  -0.277  2.402   0.270      -0.135     -0.614
Si7   -1.456  2.151   1.497   0.589      -0.131     -1.594
C8    0.937   -1.350  0.682   -0.649     0.550      -1.814
C9    2.078   -0.671  1.381   0.012      0.711      0.326
C10   1.443   -2.189  -0.499  0.224      0.364      -0.185
H11   -0.831  0.662   -3.621  -0.879     0.668      1.037
H12   -2.302  1.781   -3.275  0.154      -0.097     0.205
H13   -2.128  1.319   -0.925  -0.411     0.204      0.510
H14   0.199   -0.500  -1.838  -0.141     0.058      0.399
H15   -2.884  2.184   1.154   -0.146     0.049      0.140
H16   -1.160  2.610   2.826   0.027      0.103      0.637
H17   -0.713  2.993   0.488   -0.321     -0.164     0.405
H18   0.412   -1.993  1.365   -0.213     -0.309     0.394
H19   2.584   0.016   0.709   0.101      0.044      -0.187
H20   1.727   -0.074  2.228   0.114      -0.225     0.016
H21   2.799   -1.396  1.719   0.285      -0.249     0.279
H22   2.006   -1.592  -1.252  -0.377     -0.204     0.580
H23   0.624   -2.687  -1.031  0.237      -0.019     0.233
H24   2.146   -2.916  -0.101  -0.041     -0.262     -0.135

Bond to hydrogen, length, relaxed length, force on H away from its neighbour:
C1–H11 1.135 1.083 -1.513
C1–H12 1.087 1.079 -0.245
C2–H13 1.065 1.082 0.674
C3–H14 1.098 1.083 -0.391
Si7–H15 1.469 1.476 0.110
Si7–H16 1.437 1.470 0.628
Si7–H17 1.510 1.474 -0.520
C8–H18 1.075 1.093 0.539
C9–H19 1.086 1.092 0.191
C9–H20 1.094 1.089 -0.147
C9–H21 1.077 1.089 0.446
C10–H22 1.114 1.092 -0.692
C10–H23 1.096 1.090 -0.281
C10–H24 1.087 1.089 0.099